## Isomers (computed, isolated molecules, 298.15 K)

### C6H14O2Si (±0.4 kcal/mol)

isomer: enthalpy above the lowest of these (kcal/mol)
COC[SiH2]CCC(C)=O: 37.7
COCCO[SiH2]C1CC1: 35.3
COCC[SiH2]CC(C)=O: 30.6
OC[SiH2]OCC1CCC1: 29.8
CC(=O)CC[SiH2]CCO: 21.4
C=C(C)[SiH2]OCCCO: 17.7
C=C(C)CO[SiH2]CCO: 16.9
CO[SiH2]OCC1CCC1: 0.0

### C6H11NO6S (±0.2 kcal/mol)

O=[N+]([O-])[C@@H]1CCC[C@H](OS(=O)(=O)O)C1: 0.5
O=[N+]([O-])[C@@H]1CCC[C@@H](OS(=O)(=O)O)C1: 0.0

### C12H15N5O (±0.3 kcal/mol)

O[C@@H](N[C@H]1CCCN1)c1nnc2ccccc2n1: 1.2
O[C@@H](N[C@@H]1CCCN1)c1nnc2ccccc2n1: 0.0

### C5H6ClF3 (±0.4 kcal/mol)

FC(F)(F)[C@@H]1C[C@H]1CCl: 6.0
FC(F)(F)[C@@H]1CC[C@H]1Cl: 2.4
C/C(=C\C(F)(F)F)CCl: 1.7
FC(F)(F)C/C=C/CCl: 0.0

### C10H8ClN (±0.2 kcal/mol)

N#C/C=C\c1cccc(CCl)c1: 0.3
N#C/C=C/c1cccc(CCl)c1: 0.0

### C9H4F3N3 (±0.7 kcal/mol)

N#Cc1nc2ccc(C(F)(F)F)cc2[nH]1: 0.8
N#Cc1ccc2nc(C(F)(F)F)[nH]c2c1: 0.0

### C8H13NO3 (±0.2 kcal/mol)

COC(=O)C/C(=N/O)C1CCC1: 0.2
COC(=O)C/C(=N\O)C1CCC1: 0.0

### C10H9NO2 (±0.2 kcal/mol)

O=C/C=C\C(=O)Cc1ccncc1: 2.9
O=C/C=C/C(=O)Cc1ccncc1: 0.0